Calculated conformers (gas phase, atoms numbered as in the SMILES, hydrogens last, from a machine-learned potential, ±0.1 kcal/mol)

**C=C[C@H](C)c1cccs1**

| conformer | shape | energy above the lowest (kcal/mol) |
| --- | --- | --- |
| 1 | C1-C2-C3-C4 3°; C2-C3-C5-C6 -128° | 0.00 |
| 2 | C1-C2-C3-C4 -117°; C2-C3-C5-C6 62° | 0.75 |

**C=C[C@H](C)c1csc(N)c1**

| conformer | shape | energy above the lowest (kcal/mol) |
| --- | --- | --- |
| 1 | C1-C2-C3-C4 -118°; C2-C3-C5-C6 120°; S7-C8-N9-H19 -42° | 0.00 |
| 2 | C1-C2-C3-C4 1°; C2-C3-C5-C6 -122°; S7-C8-N9-H19 44° | 0.19 |
| 3 | C1-C2-C3-C4 3°; C2-C3-C5-C6 25°; S7-C8-N9-H19 -41° | 0.36 |
| 4 | C1-C2-C3-C4 -116°; C2-C3-C5-C6 -116°; S7-C8-N9-H19 43° | 0.65 |
| 5 | C1-C2-C3-C4 -116°; C2-C3-C5-C6 -117°; S7-C8-N9-H19 -43° | 0.69 |